Computed bond lengths and angles of CC(C)CC(=O)/C=C/C1CC1 (isolated molecules, atoms numbered as in the SMILES, hydrogens last)

| bond | length (Å) |
| --- | --- |
| C1-C2 | 1.523 |
| C2-C3 | 1.524 |
| C2-C4 | 1.523 |
| C4-C5 | 1.517 |
| C5=O6 | 1.218 |
| C5-C7 | 1.476 |
| C7=C8 | 1.341 |
| C8-C9 | 1.475 |
| C9-C10 | 1.513 |
| C10-C11 | 1.491 |
| C11-C9 | 1.514 |

| angle | value (degrees) |
| --- | --- |
| C1-C2-C3 | 110.6 |
| C1-C2-C4 | 111.1 |
| C3-C2-C4 | 109.8 |
| C2-C4-C5 | 114.2 |
| C4-C5-O6 | 121.4 |
| C4-C5-C7 | 119.2 |
| O6-C5-C7 | 119.4 |
| C5-C7-C8 | 124.6 |
| C7-C8-C9 | 125.5 |
| C8-C9-C10 | 120.0 |
| C8-C9-C11 | 119.8 |
| C10-C9-C11 | 59.0 |
| C9-C10-C11 | 60.5 |
| C10-C11-C9 | 60.5 |